## Calculated electron affinities of radicals (isolated molecules, 298.15 K, ±0.02 eV)

radical	anion	electron affinity (eV)
CCC1=CC([CH]C#N)C1	CCC1=CC([CH-]C#N)C1	1.463